**Geometry, computed (gas phase, Å, at the energy minimum)**

CS[C@@]1(CCO)CN[C@@](NO)(C(O)(F)F)[C@@H]2CC[C@@]21C, C12H22F2N2O3S:

Rotational constants (GHz): 0.510, 0.231, 0.228

42
C12H22F2N2O3S
C -2.3188 1.2731 1.4251
S -0.9490 2.2951 0.8549
C 0.3093 1.1779 0.1090
C 1.4260 2.1511 -0.3349
C 2.2948 2.7810 0.7511
O 1.6719 3.7977 1.5094
C 0.8544 0.1917 1.1376
N -0.0998 -0.8756 1.4338
C -0.2611 -1.8087 0.3308
N 0.9308 -2.6218 0.0319
O 1.6678 -2.8616 1.2356
C -1.3779 -2.7820 0.7657
O -2.4587 -2.1456 1.2694
F -0.8843 -3.6591 1.6943
F -1.7765 -3.5391 -0.2666
C -0.7545 -1.0585 -0.9244
C -0.0486 -1.4456 -2.2469
C 0.8475 -0.1969 -2.0997
C -0.2133 0.4005 -1.1258
C -1.2131 1.2013 -1.9543
H -2.0663 0.7253 2.3270
H -3.1199 1.9774 1.6429
H -2.6579 0.5925 0.6474
H 2.1034 1.5919 -0.9837
H 0.9913 2.9491 -0.9402
H 2.7080 2.0057 1.4045
H 3.1401 3.2616 0.2606
H 0.8359 3.4562 1.8439
H 1.0638 0.7103 2.0708
H 1.8100 -0.2148 0.7742
H 0.2776 -1.4094 2.2108
H 1.5787 -2.0735 -0.5177
H 1.4713 -3.7836 1.4190
H -2.1088 -1.3417 1.6825
H -1.8408 -1.1212 -0.9426
H -0.7306 -1.3597 -3.0877
H 0.4303 -2.4185 -2.2935
H 1.0648 0.3885 -2.9921
H 1.7927 -0.4298 -1.6064
H -2.1434 1.3721 -1.4173
H -0.8000 2.1741 -2.2200
H -1.4469 0.6728 -2.8780

Fc1ccc(/C(=C/CCl)C2CC2)cc1, C12H12ClF:

Rotational constants (GHz): 1.177, 0.293, 0.250

26
C12H12ClF
F 3.1481 -3.8835 -0.2494
C 2.2311 -2.9038 -0.1940
C 1.5616 -2.5473 -1.3503
C 0.6164 -1.5320 -1.2838
C 0.3377 -0.8784 -0.0796
C -0.6875 0.1878 0.0036
C -1.7826 0.1406 -0.7734
C -2.8775 1.1426 -0.7556
Cl -2.9058 2.0654 -2.3057
C -0.4716 1.2731 1.0099
C 0.8388 2.0086 1.0361
C -0.4014 2.7130 0.5703
C 1.0548 -1.2551 1.0596
C 1.9983 -2.2734 1.0140
H 1.7889 -3.0493 -2.2788
H 0.1065 -1.2279 -2.1873
H -1.9111 -0.6823 -1.4656
H -2.7611 1.8736 0.0345
H -3.8529 0.6709 -0.6828
H -0.9298 1.1027 1.9767
H 1.2499 2.2774 1.9969
H 1.5668 1.7356 0.2866
H -0.4978 2.9089 -0.4875
H -0.8388 3.4588 1.2169
H 0.8707 -0.7489 1.9965
H 2.5484 -2.5769 1.8920

Fc1ccc(/C(=C\CCl)C2CC2)cc1, C12H12ClF:

Rotational constants (GHz): 0.672, 0.429, 0.276

26
C12H12ClF
F 2.6478 -0.7560 -3.9457
C 1.9263 -0.4955 -2.8437
C 1.5156 0.8022 -2.6041
C 0.7685 1.0622 -1.4611
C 0.4320 0.0383 -0.5710
C -0.3479 0.3200 0.6598
C -1.4774 1.0463 0.6627
C -2.1811 1.5533 -0.5430
Cl -1.9996 3.3426 -0.7014
C 0.2126 -0.2696 1.9059
C -0.5673 -0.3717 3.1813
C -0.2859 -1.6148 2.3884
C 0.8848 -1.2569 -0.8407
C 1.6267 -1.5345 -1.9814
H 1.7809 1.5867 -3.2968
H 0.4550 2.0756 -1.2504
H -1.9483 1.2753 1.6097
H -3.2515 1.3844 -0.4744
H -1.8006 1.1243 -1.4628
H 1.2787 -0.1200 2.0177
H -1.5845 -0.0139 3.1960
H -0.0245 -0.2234 4.1017
H -1.1149 -2.0452 1.8462
H 0.4383 -2.3192 2.7684
H 0.6468 -2.0574 -0.1550
H 1.9696 -2.5333 -2.2062